Bonds broken and formed, calculated (gas phase, 298.15 K, bond dissociation enthalpies in kcal/mol, machine-learned potential, ±0.6 kcal/mol)

CC(=O)NC1CC(C#N)OC1=O + [H][H] (hydrogen) → N#CC1CC(N)C(=O)O1 + CC=O (acetaldehyde)
Broken: N-C in CC(=O)NC1CC(C#N)OC1=O 96.8, H-H in [H][H] (hydrogen) 104.1
Formed: N-H in N#CC1CC(N)C(=O)O1 101.2, C-H in CC=O (acetaldehyde) 89.1
ΔH = 200.9 - 190.3 = 10.6 kcal/mol

CC(=O)NC1CC(C(=O)O)C(=O)O1 + O (water) → O=C(O)O + CC(=O)NC1CCC(=O)O1
Broken: C-C in CC(=O)NC1CC(C(=O)O)C(=O)O1 87.1, O-H in O (water) 118.6
Formed: C-O in O=C(O)O 111.2, C-H in CC(=O)NC1CCC(=O)O1 95.2
ΔH = 205.7 - 206.4 = -0.7 kcal/mol

CC(=O)NC1CC(C(C)C)C(=O)O1 + Cl (hydrogen chloride) → CC(=O)NC1CC(C(C)CCl)C(=O)O1 + [H][H] (hydrogen)
Broken: C-H in CC(=O)NC1CC(C(C)C)C(=O)O1 101.1, Cl-H in Cl (hydrogen chloride) 103.0
Formed: C-Cl in CC(=O)NC1CC(C(C)CCl)C(=O)O1 84.3, H-H in [H][H] (hydrogen) 104.1
ΔH = 204.1 - 188.4 = 15.7 kcal/mol

CC(=O)NC1CC(C(F)(F)F)C(=O)O1 + [H][H] (hydrogen) → CC(=O)NC1CCC(=O)O1 + FC(F)F (fluoroform)
Broken: C-C in CC(=O)NC1CC(C(F)(F)F)C(=O)O1 92.3, H-H in [H][H] (hydrogen) 104.1
Formed: C-H in CC(=O)NC1CCC(=O)O1 95.2, C-H in FC(F)F (fluoroform) 106.6
ΔH = 196.4 - 201.8 = -5.4 kcal/mol

CC(=O)NC1CC(C2CC2)OC1=O + N (ammonia) → CC(N)=O (acetamide) + NC1CC(C2CC2)OC1=O
Broken: C-N in CC(=O)NC1CC(C2CC2)OC1=O 97.3, N-H in N (ammonia) 107.2
Formed: C-N in CC(N)=O (acetamide) 98.0, N-H in NC1CC(C2CC2)OC1=O 100.6
ΔH = 204.5 - 198.6 = 5.9 kcal/mol

CC(=O)NC1CC(Cl)C(=O)O1 + [H][H] (hydrogen) → Cl (hydrogen chloride) + CC(=O)NC1CCC(=O)O1
Broken: Cl-C in CC(=O)NC1CC(Cl)C(=O)O1 75.9, H-H in [H][H] (hydrogen) 104.1
Formed: Cl-H in Cl (hydrogen chloride) 103.0, C-H in CC(=O)NC1CCC(=O)O1 95.2
ΔH = 180.0 - 198.2 = -18.2 kcal/mol